Bond dissociation enthalpies, computed (gas phase, 298.15 K, from a machine-learned potential, ±0.03 eV)

**CC(=O)N(C)c1nc2onnc2c(F)c1Br**

bond	radicals formed	bond dissociation enthalpy (eV)
C-Br	CC(=O)N(C)c1[c]c(F)c2nnoc2n1 + [Br] (bromine atom)	3.256
C-N	C[C]=O (acetyl radical) + C[N]c1nc2onnc2c(F)c1Br	3.477
C-N	CC(=O)[N]c1nc2onnc2c(F)c1Br + [CH3] (methyl radical)	3.510
C-C	[CH3] (methyl radical) + CN([C]=O)c1nc2onnc2c(F)c1Br	3.735
C-H	[CH2]N(C(C)=O)c1nc2onnc2c(F)c1Br + [H] (hydrogen atom)	4.148
C-H	[CH2]C(=O)N(C)c1nc2onnc2c(F)c1Br + [H] (hydrogen atom)	4.281
C-N	C[N]C(C)=O + Fc1c(Br)[c]nc2onnc12	4.437
C-F	CC(=O)N(C)c1nc2onnc2[c]c1Br + [F] (fluorine atom)	5.384

**CC(=O)N(C)c1nocc1SC1CCCc2sc(C(C)(C)C)nc21**

bond	radicals formed	bond dissociation enthalpy (eV)
C-S	CC(=O)N(C)c1nocc1[S] + CC(C)(C)c1nc2c(s1)CCC[CH]2	2.502
C-C	C[C](C)c1nc2c(s1)CCCC2Sc1conc1N(C)C(C)=O + [CH3] (methyl radical)	3.169
C-H	CC(=O)N(C)c1nocc1S[C]1CCCc2sc(C(C)(C)C)nc21 + [H] (hydrogen atom)	3.531
C-N	CC(=O)[N]c1nocc1SC1CCCc2sc(C(C)(C)C)nc21 + [CH3] (methyl radical)	3.554
C-N	C[C]=O (acetyl radical) + C[N]c1nocc1SC1CCCc2sc(C(C)(C)C)nc21	3.657
C-H	CC(=O)N(C)c1nocc1SC1CC[CH]c2sc(C(C)(C)C)nc21 + [H] (hydrogen atom)	3.723
C-C	[CH3] (methyl radical) + CN([C]=O)c1nocc1SC1CCCc2sc(C(C)(C)C)nc21	3.778
C-H	[CH2]N(C(C)=O)c1nocc1SC1CCCc2sc(C(C)(C)C)nc21 + [H] (hydrogen atom)	4.107
C-H	CC(=O)N(C)c1nocc1SC1[CH]CCc2sc(C(C)(C)C)nc21 + [H] (hydrogen atom)	4.140
C-S	CC(=O)N(C)c1[c]con1 + CC(C)(C)c1nc2c(s1)CCCC2[S]	4.181
C-H	[CH2]C(=O)N(C)c1nocc1SC1CCCc2sc(C(C)(C)C)nc21 + [H] (hydrogen atom)	4.215
C-H	CC(=O)N(C)c1nocc1SC1C[CH]Cc2sc(C(C)(C)C)nc21 + [H] (hydrogen atom)	4.333
C-C	CC(=O)N(C)c1nocc1SC1CCCc2s[c]nc21 + C[C](C)C (tert-butyl radical)	4.427
C-H	[CH2]C(C)(C)c1nc2c(s1)CCCC2Sc1conc1N(C)C(C)=O + [H] (hydrogen atom)	4.436
C-N	C[N]C(C)=O + CC(C)(C)c1nc2c(s1)CCCC2Sc1[c]noc1	4.787
C-H	CC(=O)N(C)c1no[c]c1SC1CCCc2sc(C(C)(C)C)nc21 + [H] (hydrogen atom)	5.139

**CC(=O)N(C=NO)c1nnco1**

bond	radicals formed	bond dissociation enthalpy (eV)
N-O	CC(=O)N(C=[N])c1nnco1 + [OH] (hydroxyl radical)	2.736
C-N	C[C]=O (acetyl radical) + ON=C[N]c1nnco1	3.078
O-H	CC(=O)N(C=N[O])c1nnco1 + [H] (hydrogen atom)	3.755
C-N	CC(=O)[N]c1nnco1 + [CH]=NO	3.837
C-C	[CH3] (methyl radical) + O=[C]N(C=NO)c1nnco1	4.013
C-N	CC(=O)[N]C=NO + [c]1nnco1	4.288
C-H	[CH2]C(=O)N(C=NO)c1nnco1 + [H] (hydrogen atom)	4.310
C-H	CC(=O)N([C]=NO)c1nnco1 + [H] (hydrogen atom)	4.769
C-H	CC(=O)N(C=NO)c1nn[c]o1 + [H] (hydrogen atom)	5.228